Bond lengths and angles, computed (gas phase, atoms numbered as in the SMILES, hydrogens last)

CP(C)/N=C/C=C\Br

| bond | length (Å) |
| --- | --- |
| C1-P2 | 1.830 |
| P2-C3 | 1.830 |
| P2-N4 | 1.750 |
| N4=C5 | 1.279 |
| C5-C6 | 1.457 |
| C6=C7 | 1.335 |
| C7-Br8 | 1.881 |
| C1-H9 | 1.088 |
| C1-H10 | 1.090 |
| C1-H11 | 1.090 |
| C3-H12 | 1.090 |
| C3-H13 | 1.088 |
| C3-H14 | 1.090 |
| C5-H15 | 1.093 |
| C6-H16 | 1.083 |
| C7-H17 | 1.078 |

| angle | value (degrees) |
| --- | --- |
| C1-P2-C3 | 98.4 |
| C1-P2-N4 | 97.1 |
| C3-P2-N4 | 97.1 |
| P2-N4-C5 | 116.0 |
| N4-C5-C6 | 120.0 |
| C5-C6-C7 | 125.8 |
| C6-C7-Br8 | 124.6 |

CP(C)/N=C\C=C\Br

| bond | length (Å) |
| --- | --- |
| C1-P2 | 1.837 |
| P2-C3 | 1.825 |
| P2-N4 | 1.732 |
| N4=C5 | 1.278 |
| C5-C6 | 1.464 |
| C6=C7 | 1.334 |
| C7-Br8 | 1.873 |
| C1-H9 | 1.090 |
| C1-H10 | 1.088 |
| C1-H11 | 1.090 |
| C3-H12 | 1.090 |
| C3-H13 | 1.090 |
| C3-H14 | 1.088 |
| C5-H15 | 1.091 |
| C6-H16 | 1.083 |
| C7-H17 | 1.080 |

| angle | value (degrees) |
| --- | --- |
| C1-P2-C3 | 98.5 |
| C1-P2-N4 | 99.8 |
| C3-P2-N4 | 97.6 |
| P2-N4-C5 | 122.0 |
| N4-C5-C6 | 127.2 |
| C5-C6-C7 | 120.2 |
| C6-C7-Br8 | 123.0 |

C=C(C)CNC(=O)[C@H](N)CC#N

| bond | length (Å) |
| --- | --- |
| C1=C2 | 1.334 |
| C2-C3 | 1.498 |
| C2-C4 | 1.505 |
| C4-N5 | 1.451 |
| N5-C6 | 1.346 |
| C6=O7 | 1.222 |
| C6-C8 | 1.530 |
| C8-N9 | 1.454 |
| C8-C10 | 1.535 |
| C10-C11 | 1.460 |
| C11#N12 | 1.156 |
| C1-H13 | 1.082 |
| C1-H14 | 1.081 |
| C3-H15 | 1.091 |
| C3-H16 | 1.088 |
| C3-H17 | 1.091 |
| C4-H18 | 1.090 |
| C4-H19 | 1.089 |
| N5-H20 | 1.008 |
| C8-H21 | 1.092 |
| N9-H22 | 1.013 |
| N9-H23 | 1.011 |
| C10-H24 | 1.088 |
| C10-H25 | 1.091 |

| angle | value (degrees) |
| --- | --- |
| C1-C2-C3 | 123.1 |
| C1-C2-C4 | 120.6 |
| C3-C2-C4 | 116.3 |
| C2-C4-N5 | 112.5 |
| C4-N5-C6 | 122.3 |
| N5-C6-O7 | 124.6 |
| N5-C6-C8 | 114.6 |
| O7-C6-C8 | 120.7 |
| C6-C8-N9 | 111.9 |
| C6-C8-C10 | 108.2 |
| N9-C8-C10 | 115.4 |
| C8-C10-C11 | 110.2 |
| C10-C11-N12 | 176.6 |

Cc1cc(F)cc2cnc(S/C=C/C(F)F)cc12

| bond | length (Å) |
| --- | --- |
| C1-C2 | 1.499 |
| C2:C3 | 1.371 |
| C3:C4 | 1.409 |
| C4-F5 | 1.341 |
| C4:C6 | 1.359 |
| C6:C7 | 1.417 |
| C7:C8 | 1.412 |
| C8:N9 | 1.316 |
| N9:C10 | 1.348 |
| C10-S11 | 1.770 |
| S11-C12 | 1.738 |
| C12=C13 | 1.334 |
| C13-C14 | 1.482 |
| C14-F15 | 1.363 |
| C14-F16 | 1.363 |
| C10:C17 | 1.378 |
| C17:C18 | 1.409 |
| C18:C2 | 1.430 |
| C18:C7 | 1.416 |
| C1-H19 | 1.090 |
| C1-H20 | 1.090 |
| C1-H21 | 1.087 |
| C3-H22 | 1.081 |
| C6-H23 | 1.080 |
| C8-H24 | 1.084 |
| C12-H25 | 1.082 |
| C13-H26 | 1.082 |
| C14-H27 | 1.089 |
| C17-H28 | 1.081 |

| angle | value (degrees) |
| --- | --- |
| C1-C2-C3 | 121.0 |
| C1-C2-C18 | 120.5 |
| C3-C2-C18 | 118.5 |
| C2-C3-C4 | 120.7 |
| C3-C4-F5 | 117.2 |
| C3-C4-C6 | 122.8 |
| F5-C4-C6 | 120.0 |
| C4-C6-C7 | 117.7 |
| C6-C7-C8 | 121.6 |
| C6-C7-C18 | 120.8 |
| C8-C7-C18 | 117.6 |
| C7-C8-N9 | 124.4 |
| C8-N9-C10 | 117.5 |
| N9-C10-S11 | 119.4 |

C=C/C=C(/C(=O)C(F)F)c1ccc(N)cc1

| bond | length (Å) |
| --- | --- |
| C1=C2 | 1.341 |
| C2-C3 | 1.448 |
| C3=C4 | 1.356 |
| C4-C5 | 1.479 |
| C5=O6 | 1.215 |
| C5-C7 | 1.536 |
| C7-F8 | 1.357 |
| C7-F9 | 1.357 |
| C4-C10 | 1.479 |
| C10:C11 | 1.396 |
| C11:C12 | 1.387 |
| C12:C13 | 1.396 |
| C13-N14 | 1.394 |
| C13:C15 | 1.397 |
| C15:C16 | 1.385 |
| C16:C10 | 1.397 |
| C1-H17 | 1.082 |
| C1-H18 | 1.080 |
| C2-H19 | 1.082 |
| C3-H20 | 1.081 |
| C7-H21 | 1.087 |
| C11-H22 | 1.082 |
| C12-H23 | 1.082 |
| N14-H24 | 1.006 |
| N14-H25 | 1.006 |
| C15-H26 | 1.082 |
| C16-H27 | 1.080 |

| angle | value (degrees) |
| --- | --- |
| C1-C2-C3 | 121.7 |
| C2-C3-C4 | 125.4 |
| C3-C4-C5 | 119.9 |
| C3-C4-C10 | 123.2 |
| C5-C4-C10 | 116.9 |
| C4-C5-O6 | 123.3 |
| C4-C5-C7 | 121.1 |
| O6-C5-C7 | 115.6 |
| C5-C7-F8 | 111.5 |
| C5-C7-F9 | 110.9 |
| F8-C7-F9 | 107.5 |
| C4-C10-C11 | 120.5 |
| C4-C10-C16 | 121.4 |
| C11-C10-C16 | 118.0 |